# Geometry (computed, gas phase, Å, at the energy minimum)

23
C11H9FO2
H 1.145 1.398 -1.072
H 0.412 4.289 1.307
C 0.622 3.253 1.411
C -0.092 -0.346 -0.947
C -1.399 -2.382 -1.078
H -1.221 1.467 -0.744
H 0.204 0.109 1.742
C -2.547 -1.617 -0.973
C -0.170 -1.734 -1.063
H -1.474 -3.454 -1.171
F -3.738 -2.234 -0.988
C 1.907 0.148 0.459
C -2.510 -0.240 -0.857
H 1.937 -0.083 -1.634
H 2.729 -0.013 2.538
O 1.902 0.379 2.855
O 2.980 -0.389 0.611
C 1.156 0.650 1.703
C 0.863 2.081 1.557
H 0.739 -2.316 -1.143
C 1.257 0.329 -0.892
C -1.270 0.390 -0.843
H -3.431 0.317 -0.779
SMILES: C#C[C@H](O)C(=O)Cc1ccc(F)cc1